## Reaction energies, computed (isolated molecules, 298.15 K, from a machine-learned potential, ±0.6 kcal/mol)

{"reaction": "FC1CCCC(F)N1 + chlorine (ClCl) → FC1CCCC(F)(Cl)N1 + hydrogen chloride (Cl)", "type": "chlorination of a saturated carbon", "reaction_enthalpy_kcal_per_mol": -31.1, "delta_g_kcal_per_mol": -30.3}
{"reaction": "FC1CCCC(F)N1 + chlorine (ClCl) → FC1CCC(Cl)C(F)N1 + hydrogen chloride (Cl)", "type": "chlorination of a saturated carbon", "reaction_enthalpy_kcal_per_mol": -29.4, "delta_g_kcal_per_mol": -28.8}
{"reaction": "FC1CCCC(S)N1 + chlorine (ClCl) → FC1NC(S)CCC1Cl + hydrogen chloride (Cl)", "type": "chlorination of a saturated carbon", "reaction_enthalpy_kcal_per_mol": -27.4, "delta_g_kcal_per_mol": -27.2}
{"reaction": "FC1CCCC(S)N1 + chlorine (ClCl) → FC1CC(Cl)CC(S)N1 + hydrogen chloride (Cl)", "type": "chlorination of a saturated carbon", "reaction_enthalpy_kcal_per_mol": -25.8, "delta_g_kcal_per_mol": -25.4}
{"reaction": "N#CC1CCCC(Br)N1 + ammonia (N) → N#CC1CCCC(N)N1 + hydrogen bromide (Br)", "type": "exchange of bromine for amino", "reaction_enthalpy_kcal_per_mol": 4.8, "delta_g_kcal_per_mol": 5.5}
{"reaction": "N#CC1CCCC(Br)N1 + water (O) → NC(=O)C1CCCC(Br)N1", "type": "addition of water to the C≡N bond", "reaction_enthalpy_kcal_per_mol": -20.3, "delta_g_kcal_per_mol": -8.9}
{"reaction": "N#CC1CCCC(Br)N1 + chlorine (ClCl) → N#CC1CC(Cl)CC(Br)N1 + hydrogen chloride (Cl)", "type": "chlorination of a saturated carbon", "reaction_enthalpy_kcal_per_mol": -26.5, "delta_g_kcal_per_mol": -25.8}
{"reaction": "N#CC1CCCC(Br)N1 + methane (C) → hydrogen cyanide (C#N) + CC1CCCC(Br)N1", "type": "exchange of groups with methane", "reaction_enthalpy_kcal_per_mol": 4.8, "delta_g_kcal_per_mol": 4.4}
{"reaction": "N#CC1CCCC(C(=O)O)N1 + chlorine (ClCl) → N#CC1CC(Cl)CC(C(=O)O)N1 + hydrogen chloride (Cl)", "type": "chlorination of a saturated carbon", "reaction_enthalpy_kcal_per_mol": -30.1, "delta_g_kcal_per_mol": -29.6}
{"reaction": "N#CC1CCCC(C(=O)O)N1 → N#CC1CCCCN1 + carbon dioxide (O=C=O)", "type": "loss of carbon dioxide", "reaction_enthalpy_kcal_per_mol": -5.8, "delta_g_kcal_per_mol": -16.5}
{"reaction": "N#CC1CCCC(C(=O)O)N1 + methanol (CO) → COC(=O)C1CCCC(C#N)N1 + water (O)", "type": "esterification with methanol", "reaction_enthalpy_kcal_per_mol": -5.2, "delta_g_kcal_per_mol": -3.9}
{"reaction": "N#CC1CCCC(C(=O)O)N1 + methylamine (CN) → CNC(=O)C1CCCC(C#N)N1 + water (O)", "type": "condensation of the acid with methylamine", "reaction_enthalpy_kcal_per_mol": -6.7, "delta_g_kcal_per_mol": -6.1}
{"reaction": "N#CC1CCCC(C=O)N1 + methane (C) → hydrogen cyanide (C#N) + CC1CCCC(C=O)N1", "type": "exchange of groups with methane", "reaction_enthalpy_kcal_per_mol": 7.1, "delta_g_kcal_per_mol": 6.8}
{"reaction": "N#CC1CCCC(C=O)N1 + hydrogen cyanide (C#N) → N#CC1CCCC(C(O)C#N)N1", "type": "addition of hydrogen cyanide to the carbonyl group", "reaction_enthalpy_kcal_per_mol": -12.4, "delta_g_kcal_per_mol": -1.2}
{"reaction": "N#CC1CCCC(C=O)N1 + chlorine (ClCl) → N#CC1NC(C=O)CCC1Cl + hydrogen chloride (Cl)", "type": "chlorination of a saturated carbon", "reaction_enthalpy_kcal_per_mol": -26.9, "delta_g_kcal_per_mol": -26.1}
{"reaction": "N#CC1CCCC(C=O)N1 + methylamine (CN) → CN=CC1CCCC(C#N)N1 + water (O)", "type": "imine formation with methylamine", "reaction_enthalpy_kcal_per_mol": -3.2, "delta_g_kcal_per_mol": -2.1}
{"reaction": "N#CC1CCCC(CO)N1 + chlorine (ClCl) → N#CC1CCC(Cl)C(CO)N1 + hydrogen chloride (Cl)", "type": "chlorination of a saturated carbon", "reaction_enthalpy_kcal_per_mol": -29.6, "delta_g_kcal_per_mol": -29.0}
{"reaction": "N#CC1CCCC(CO)N1 + water (O) → NC(=O)C1CCCC(CO)N1", "type": "addition of water to the C≡N bond", "reaction_enthalpy_kcal_per_mol": -19.5, "delta_g_kcal_per_mol": -8.3}
{"reaction": "N#CC1CCCC(CO)N1 + methane (C) → CC1CCCC(C#N)N1 + methanol (CO)", "type": "exchange of groups with methane", "reaction_enthalpy_kcal_per_mol": 6.2, "delta_g_kcal_per_mol": 4.1}
{"reaction": "N#CC1CCCC(CO)N1 + chlorine (ClCl) → N#CC1CCCC(C(O)Cl)N1 + hydrogen chloride (Cl)", "type": "chlorination of a saturated carbon", "reaction_enthalpy_kcal_per_mol": -35.0, "delta_g_kcal_per_mol": -34.0}
{"reaction": "N#CC1CCCC(Cc2ccccc2)N1 + nitric acid (O[N+](=O)[O-]) → N#CC1CCCC(Cc2ccccc2[N+](=O)[O-])N1 + water (O)", "type": "nitration of the aromatic ring with nitric acid", "reaction_enthalpy_kcal_per_mol": -27.1, "delta_g_kcal_per_mol": -25.2}
{"reaction": "N#CC1CCCC(Cc2ccccc2)N1 + methane (C) → hydrogen cyanide (C#N) + CC1CCCC(Cc2ccccc2)N1", "type": "exchange of groups with methane", "reaction_enthalpy_kcal_per_mol": 7.7, "delta_g_kcal_per_mol": 7.2}
{"reaction": "N#CC1CCCC(Cc2ccccc2)N1 + chlorine (ClCl) → N#CC1CCCC(Cc2cccc(Cl)c2)N1 + hydrogen chloride (Cl)", "type": "chlorination of the aromatic ring", "reaction_enthalpy_kcal_per_mol": -28.3, "delta_g_kcal_per_mol": -27.5}
{"reaction": "N#CC1CCCC(Cc2ccccc2)N1 + methane (C) → CC1CCCC(C#N)N1 + toluene (Cc1ccccc1)", "type": "exchange of groups with methane", "reaction_enthalpy_kcal_per_mol": 4.0, "delta_g_kcal_per_mol": 0.8}
{"reaction": "N#CC1CCCC(Cl)N1 + chlorine (ClCl) → N#CC1(Cl)CCCC(Cl)N1 + hydrogen chloride (Cl)", "type": "chlorination of a saturated carbon", "reaction_enthalpy_kcal_per_mol": -26.5, "delta_g_kcal_per_mol": -25.7}
{"reaction": "N#CC1CCCC(Cl)N1 + chlorine (ClCl) → N#CC1CCC(Cl)C(Cl)N1 + hydrogen chloride (Cl)", "type": "chlorination of a saturated carbon", "reaction_enthalpy_kcal_per_mol": -25.6, "delta_g_kcal_per_mol": -24.9}
{"reaction": "N#CC1CCCC(Cl)N1 → N#CC1CCC=CN1 + hydrogen chloride (Cl)", "type": "loss of hydrogen chloride", "reaction_enthalpy_kcal_per_mol": 15.3, "delta_g_kcal_per_mol": 4.2}
{"reaction": "N#CC1CCCC(Cl)N1 + water (O) → N#CC1CCCC(O)N1 + hydrogen chloride (Cl)", "type": "exchange of chlorine for hydroxyl", "reaction_enthalpy_kcal_per_mol": 4.9, "delta_g_kcal_per_mol": 5.6}
{"reaction": "N#CC1CCCC(F)N1 + methane (C) → hydrogen cyanide (C#N) + CC1CCCC(F)N1", "type": "exchange of groups with methane", "reaction_enthalpy_kcal_per_mol": 1.0, "delta_g_kcal_per_mol": 0.8}
{"reaction": "N#CC1CCCC(F)N1 + chlorine (ClCl) → N#CC1CCCC(F)(Cl)N1 + hydrogen chloride (Cl)", "type": "chlorination of a saturated carbon", "reaction_enthalpy_kcal_per_mol": -35.6, "delta_g_kcal_per_mol": -34.7}
{"reaction": "N#CC1CCCC(F)N1 + chlorine (ClCl) → N#CC1NC(F)CCC1Cl + hydrogen chloride (Cl)", "type": "chlorination of a saturated carbon", "reaction_enthalpy_kcal_per_mol": -33.4, "delta_g_kcal_per_mol": -32.8}
{"reaction": "N#CC1CCCC(F)N1 + water (O) → NC(=O)C1CCCC(F)N1", "type": "addition of water to the C≡N bond", "reaction_enthalpy_kcal_per_mol": -25.1, "delta_g_kcal_per_mol": -13.6}
{"reaction": "N#CC1CCCC(S)N1 + methane (C) → hydrogen cyanide (C#N) + CC1CCCC(S)N1", "type": "exchange of groups with methane", "reaction_enthalpy_kcal_per_mol": 4.6, "delta_g_kcal_per_mol": 4.1}
{"reaction": "N#CC1CCCC(S)N1 + chlorine (ClCl) → N#CC1(Cl)CCCC(S)N1 + hydrogen chloride (Cl)", "type": "chlorination of a saturated carbon", "reaction_enthalpy_kcal_per_mol": -31.9, "delta_g_kcal_per_mol": -31.4}
{"reaction": "N#CC1CCCC(S)N1 + water (O) → NC(=O)C1CCCC(S)N1", "type": "addition of water to the C≡N bond", "reaction_enthalpy_kcal_per_mol": -21.9, "delta_g_kcal_per_mol": -10.8}
{"reaction": "N#CC1CCCC(S)N1 + chlorine (ClCl) → N#CC1NC(S)CCC1Cl + hydrogen chloride (Cl)", "type": "chlorination of a saturated carbon", "reaction_enthalpy_kcal_per_mol": -29.9, "delta_g_kcal_per_mol": -29.9}
{"reaction": "N#CC1CCCCN1 + chlorine (ClCl) → N#CC1CC(Cl)CCN1 + hydrogen chloride (Cl)", "type": "chlorination of a saturated carbon", "reaction_enthalpy_kcal_per_mol": -29.3, "delta_g_kcal_per_mol": -28.8}
{"reaction": "N#CC1CCCCN1 + water (O) → NC(=O)C1CCCCN1", "type": "addition of water to the C≡N bond", "reaction_enthalpy_kcal_per_mol": -19.4, "delta_g_kcal_per_mol": -8.0}
{"reaction": "N#CC1CCCCN1 + methane (C) → hydrogen cyanide (C#N) + CC1CCCCN1", "type": "exchange of groups with methane", "reaction_enthalpy_kcal_per_mol": 7.8, "delta_g_kcal_per_mol": 7.5}
{"reaction": "N#CC1CCCCN1 + chlorine (ClCl) → N#CC1(Cl)CCCCN1 + hydrogen chloride (Cl)", "type": "chlorination of a saturated carbon", "reaction_enthalpy_kcal_per_mol": -30.4, "delta_g_kcal_per_mol": -29.8}
{"reaction": "NC(=O)C1CCCC(C(F)(F)F)N1 + water (O) → ammonia (N) + O=C(O)C1CCCC(C(F)(F)F)N1", "type": "hydrolysis of the C(=O)-N bond", "reaction_enthalpy_kcal_per_mol": 3.0, "delta_g_kcal_per_mol": 3.2}
{"reaction": "NC(=O)C1CCCC(C(F)(F)F)N1 + chlorine (ClCl) → NC(=O)C1CCC(Cl)C(C(F)(F)F)N1 + hydrogen chloride (Cl)", "type": "chlorination of a saturated carbon", "reaction_enthalpy_kcal_per_mol": -27.1, "delta_g_kcal_per_mol": -26.4}
{"reaction": "NC(=O)C1CCCC(C(F)(F)F)N1 + chlorine (ClCl) → NC(=O)C1CCCC(Cl)(C(F)(F)F)N1 + hydrogen chloride (Cl)", "type": "chlorination of a saturated carbon", "reaction_enthalpy_kcal_per_mol": -31.2, "delta_g_kcal_per_mol": -30.2}
{"reaction": "NC(=O)C1CCCC(C(F)(F)F)N1 + methane (C) → CC1CCCC(C(N)=O)N1 + fluoroform (FC(F)F)", "type": "exchange of groups with methane", "reaction_enthalpy_kcal_per_mol": 7.0, "delta_g_kcal_per_mol": 5.2}